## Calculated electron affinities of radicals (gas phase, 298.15 K, from a machine-learned potential, ±0.5 kcal/mol)

radical,anion,electron affinity (kcal/mol)
[CH2]S(=O)C1CSCS1,[CH2-]S(=O)C1CSCS1,46.7
CS(=O)[C]1CSCS1,CS(=O)[C-]1CSCS1,48.5
[NH]C(=O)C1CSCS1,[NH-]C(=O)C1CSCS1,74.3
NC(=O)[C]1CSCS1,NC(=O)[C-]1CSCS1,44.6
O=C[C]1CSCS1,O=C[C-]1CSCS1,48.3
[S]C1CSCS1,[S-]C1CSCS1,59.8